## Calculated proton affinities (isolated molecules, 298.15 K, from a machine-learned potential, ±0.5 kcal/mol)

### C=CCc1nccc(-c2ccc(C)cc2)n1

{"ion_formed": "C=CCc1nc(-c2ccc(C)cc2)cc[nH+]1", "atom": "N", "proton_affinity_kcal_per_mol": 230.8}
{"ion_formed": "C=CCc1nccc(-c2ccc(C)cc2)[nH+]1", "atom": "N", "proton_affinity_kcal_per_mol": 229.8}

### CN(C)c1cccnc1N

{"ion_formed": "CN(C)c1ccc[nH+]c1N", "atom": "N", "proton_affinity_kcal_per_mol": 231.3}
{"ion_formed": "C[NH+](C)c1cccnc1N", "atom": "N", "proton_affinity_kcal_per_mol": 222.3}
{"ion_formed": "CN(C)c1cccnc1[NH3+]", "atom": "N", "proton_affinity_kcal_per_mol": 215.5}

### CC1CC(CO)C(=O)O1

{"ion_formed": "CC1CC(CO)C(=[OH+])O1", "atom": "O", "proton_affinity_kcal_per_mol": 209.3}
{"ion_formed": "CC1CC(CO)C(=O)[OH+]1", "atom": "O", "proton_affinity_kcal_per_mol": 187.4}

### C=Cc1ccc(S(C)(=O)=O)s1

{"ion_formed": "C=Cc1ccc(S(C)(=O)=[OH+])s1", "atom": "O", "proton_affinity_kcal_per_mol": 198.0}

### CN(C)CNC(=O)CC(=O)O

{"ion_formed": "C[NH+](C)CNC(=O)CC(=O)O", "atom": "N", "proton_affinity_kcal_per_mol": 233.9}

### CC(CN)CBr

{"ion_formed": "CC(C[NH3+])CBr", "atom": "N", "proton_affinity_kcal_per_mol": 221.2}

### C#CC1CN(N(C)C)CCO1

{"ion_formed": "C#CC1C[NH+](N(C)C)CCO1", "atom": "N", "proton_affinity_kcal_per_mol": 226.9}
{"ion_formed": "C#CC1CN([NH+](C)C)CCO1", "atom": "N", "proton_affinity_kcal_per_mol": 224.3}

### Nc1cccnc1S

{"ion_formed": "Nc1ccc[nH+]c1S", "atom": "N", "proton_affinity_kcal_per_mol": 225.6}
{"ion_formed": "[NH3+]c1cccnc1S", "atom": "N", "proton_affinity_kcal_per_mol": 204.7}
{"ion_formed": "Nc1cccnc1[SH2+]", "atom": "S", "proton_affinity_kcal_per_mol": 189.3}